**Tautomers (calculated, gas phase, 298.15 K, ±0.02 eV)**

tautomer A: tautomer B | ΔH (A to B) (eV) | ΔG (A to B) (eV) | B at equilibrium (%)
NC(O)=c1ccc2c(c1)N=CN=2: NC(=O)c1ccc2nc[nH]c2c1 | -1.510 | -1.503 | >99
N=C(O)C1C=CC2=NC=NC2=C1: NC(=O)c1ccc2nc[nH]c2c1 | -2.055 | -2.045 | >99
N=C(O)c1ccc2nc[nH]c2c1: NC(=O)c1ccc2nc[nH]c2c1 | -0.502 | -0.515 | >99
NC(=O)C1C=CC2=NC=NC2=C1: NC(=O)c1ccc2nc[nH]c2c1 | -1.513 | -1.486 | >99